# Computed conformers of CN(C)[C@@]1(CSc2ccncn2)[C@@H](C(N)=O)CC[C@@H]1F (isolated molecules, atoms numbered as in the SMILES, hydrogens last, from a machine-learned potential, ±0.4 kJ/mol)

conformer: shape | energy above the lowest (kJ/mol)
1: C1-N2-C4-C5 171°; N2-C4-C5-S6 54°; C4-C5-S6-C7 113°; C5-S6-C7-C8 176°; C4-C13-C14-N15 -68° | 0.00
2: C1-N2-C4-C5 62°; N2-C4-C5-S6 85°; C4-C5-S6-C7 178°; C5-S6-C7-C8 -179°; C4-C13-C14-N15 -8°; hydrogen bond N15-H···N2 1.92 Å | 1.40
3: C1-N2-C4-C5 70°; N2-C4-C5-S6 173°; C4-C5-S6-C7 -101°; C5-S6-C7-C8 -178°; C4-C13-C14-N15 45°; hydrogen bond N15-H···N2 2.05 Å | 5.46
4: C1-N2-C4-C5 173°; N2-C4-C5-S6 56°; C4-C5-S6-C7 176°; C5-S6-C7-C8 -177°; C4-C13-C14-N15 24°; hydrogen bond N15-H···N2 2.01 Å | 12.08
5: C1-N2-C4-C5 57°; N2-C4-C5-S6 -91°; C4-C5-S6-C7 126°; C5-S6-C7-C8 175°; C4-C13-C14-N15 -18°; hydrogen bond N15-H···N2 2.06 Å | 14.35